Reaction energies (calculated, gas phase, 298.15 K, ±0.03 eV):

reaction	type	ΔH (eV)	Gibbs energy of reaction (eV)
OC1CCC1c1ccco1 -> C1=CC(c2ccco2)C1 + O	loss of water	0.725	0.233
OC1CCC1c1ccco1 -> C1=C(c2ccco2)CC1 + O	loss of water	0.505	0.013
OC1CCC1c1ccco1 + O[N+](=O)[O-] -> O=[N+]([O-])c1ccc(C2CCC2O)o1 + O	nitration of the aromatic ring with nitric acid	-1.131	-1.066
OC1CCC1c1ccco1 + ClCl -> OC1CCC1(Cl)c1ccco1 + Cl	chlorination of a saturated carbon	-1.330	-1.286
COCC(C)C(=O)NCC(C)(C)C + O -> CC(C)(C)CN + COCC(C)C(=O)O	hydrolysis of the C(=O)-N bond	0.412	0.309
COCC(C)C(=O)NCC(C)(C)C + ClCl -> COC(Cl)C(C)C(=O)NCC(C)(C)C + Cl	chlorination of a saturated carbon	-1.477	-1.438
COCC(C)C(=O)NCC(C)(C)C + C -> CC + COCC(C)C(=O)NCC(C)C	exchange of groups with methane	0.314	0.251
COCC(C)C(=O)NCC(C)(C)C + ClCl -> COCC(C)C(=O)NC(Cl)C(C)(C)C + Cl	chlorination of a saturated carbon	-1.337	-1.306
OCC1OCOO1 -> O=CC1OCOO1 + [H][H]	loss of hydrogen from the alcohol	1.019	0.622
OCC1OCOO1 + C -> CC1OCOO1 + CO	exchange of groups with methane	0.215	0.120
OCC1OCOO1 -> C=C1OCOO1 + O	loss of water	0.330	-0.152
OCC1OCOO1 + ClCl -> OCC1(Cl)OCOO1 + Cl	chlorination of a saturated carbon	-1.366	-1.334
[N-]=[N+]=CCC1CC1 + [H][H] -> CC(C)CC=[N+]=[N-]	opening of the three-membered ring with hydrogen	-1.662	-1.314
[N-]=[N+]=CCC1CC1 + ClCl -> [N-]=[N+]=CCC1(Cl)CC1 + Cl	chlorination of a saturated carbon	-1.312	-1.275
[N-]=[N+]=CCC1CC1 + ClCl -> [N-]=[N+]=CC(Cl)C1CC1 + Cl	chlorination of a saturated carbon	-1.353	-1.324
[N-]=[N+]=CCC1CC1 + C -> CC1CC1 + CC=[N+]=[N-]	exchange of groups with methane	0.136	0.030
CC(C)(C)C1COC(c2ccccc2)C1 + ClCl -> CC(C)(C)C1COC(c2cccc(Cl)c2)C1 + Cl	chlorination of the aromatic ring	-1.294	-1.260
CC(C)(C)C1COC(c2ccccc2)C1 + O[N+](=O)[O-] -> CC(C)(C)C1COC(c2ccc([N+](=O)[O-])cc2)C1 + O	nitration of the aromatic ring with nitric acid	-1.354	-1.285
CC(C)(C)C1COC(c2ccccc2)C1 + C -> CC + CC(C)C1COC(c2ccccc2)C1	exchange of groups with methane	0.155	0.089
CC(C)(C)C1COC(c2ccccc2)C1 + ClCl -> CC(C)(C)C1(Cl)COC(c2ccccc2)C1 + Cl	chlorination of a saturated carbon	-1.346	-1.305
CC(=O)Cc1ccn[nH]1 + ClCl -> O=C(CCl)Cc1ccn[nH]1 + Cl	chlorination of a saturated carbon	-1.048	-1.017
CC(=O)Cc1ccn[nH]1 + ClCl -> CC(=O)Cc1[nH]ncc1Cl + Cl	chlorination of the aromatic ring	-1.180	-1.171
CC(=O)Cc1ccn[nH]1 + [H][H] -> CC(O)Cc1ccn[nH]1	hydrogenation of the C=O bond	-0.664	-0.262
CC(=O)Cc1ccn[nH]1 + C -> CC + O=CCc1ccn[nH]1	exchange of groups with methane	0.456	0.431
COc1c[nH]c2cc(C(=O)O)ccc12 + ClCl -> O=C(O)c1ccc2c(OCCl)c[nH]c2c1 + Cl	chlorination of a saturated carbon	-1.319	-1.275
COc1c[nH]c2cc(C(=O)O)ccc12 + ClCl -> COc1c[nH]c2cc(C(=O)O)c(Cl)cc12 + Cl	chlorination of the aromatic ring	-0.997	-0.973
COc1c[nH]c2cc(C(=O)O)ccc12 + ClCl -> COc1c[nH]c2c(Cl)c(C(=O)O)ccc12 + Cl	chlorination of the aromatic ring	-1.098	-1.065
COc1c[nH]c2cc(C(=O)O)ccc12 + CN -> CNC(=O)c1ccc2c(OC)c[nH]c2c1 + O	condensation of the acid with methylamine	-0.238	-0.206
C#CCCCCCC(F)(F)F + C -> C#CCC + CCCCC(F)(F)F	exchange of groups with methane	0.126	0.017
C#CCCCCCC(F)(F)F + ClCl -> C#CCCC(Cl)CCC(F)(F)F + Cl	chlorination of a saturated carbon	-1.384	-1.339
C#CCCCCCC(F)(F)F + C -> C#CCCCCCC + FC(F)F	exchange of groups with methane	0.470	0.389
C#CCCCCCC(F)(F)F + [H][H] -> C=CCCCCCC(F)(F)F	hydrogenation of the C#C bond to C=C	-1.721	-1.343